Conformers, calculated (gas phase, atoms numbered as in the SMILES, hydrogens last, machine-learned potential, ±0.4 kJ/mol)

**C[Si](C)(C)c1ccccc1CC[C@@H]1CCN[C@@H]2CCC[C@@H]2N1**

| conformer | shape | energy above the lowest (kJ/mol) |
| --- | --- | --- |
| 1 | C1-Si2-C5-C6 114°; C9-C10-C11-C12 78°; C10-C11-C12-C13 177°; C11-C12-C13-C14 68° | 0.00 |
| 2 | C1-Si2-C5-C6 81°; C9-C10-C11-C12 -105°; C10-C11-C12-C13 55°; C11-C12-C13-C14 -179° | 0.41 |
| 3 | C1-Si2-C5-C6 159°; C9-C10-C11-C12 100°; C10-C11-C12-C13 -178°; C11-C12-C13-C14 -172° | 5.54 |
| 4 | C1-Si2-C5-C6 5°; C9-C10-C11-C12 -79°; C10-C11-C12-C13 -173°; C11-C12-C13-C14 -64° | 9.55 |
| 5 | C1-Si2-C5-C6 112°; C9-C10-C11-C12 80°; C10-C11-C12-C13 175°; C11-C12-C13-C14 -173° | 14.08 |

**C[Si](C)(C)c1ccccc1CC[C@@H]1CCN[C@H]2CCC[C@H]2N1**

| conformer | shape | energy above the lowest (kJ/mol) |
| --- | --- | --- |
| 1 | C1-Si2-C5-C6 115°; C9-C10-C11-C12 76°; C10-C11-C12-C13 178°; C11-C12-C13-C14 68° | 0.00 |
| 2 | C1-Si2-C5-C6 167°; C9-C10-C11-C12 63°; C10-C11-C12-C13 63°; C11-C12-C13-C14 -172° | 5.55 |
| 3 | C1-Si2-C5-C6 10°; C9-C10-C11-C12 19°; C10-C11-C12-C13 171°; C11-C12-C13-C14 65° | 8.02 |
| 4 | C1-Si2-C5-C6 -4°; C9-C10-C11-C12 -35°; C10-C11-C12-C13 -55°; C11-C12-C13-C14 -52° | 8.24 |
| 5 | C1-Si2-C5-C6 -129°; C9-C10-C11-C12 -18°; C10-C11-C12-C13 -168°; C11-C12-C13-C14 -59° | 10.66 |

**C[Si](C)(C)c1ccccc1NCc1ccsc1**

| conformer | shape | energy above the lowest (kJ/mol) |
| --- | --- | --- |
| 1 | C1-Si2-C5-C6 -3°; C9-C10-N11-C12 12°; C10-N11-C12-C13 177°; N11-C12-C13-C14 59° | 0.00 |
| 2 | C1-Si2-C5-C6 -111°; C9-C10-N11-C12 -11°; C10-N11-C12-C13 -177°; N11-C12-C13-C14 155° | 1.48 |
| 3 | C1-Si2-C5-C6 117°; C9-C10-N11-C12 13°; C10-N11-C12-C13 67°; N11-C12-C13-C14 -176° | 1.90 |
| 4 | C1-Si2-C5-C6 -4°; C9-C10-N11-C12 16°; C10-N11-C12-C13 165°; N11-C12-C13-C14 -76° | 2.33 |
| 5 | C1-Si2-C5-C6 0°; C9-C10-N11-C12 50°; C10-N11-C12-C13 72°; N11-C12-C13-C14 -66° | 2.47 |

**C[Si](C)(C)c1ccccc1O[C@@]12S[C@@H]1CC[C@@H]2Cc1ccno1**

| conformer | shape | energy above the lowest (kJ/mol) |
| --- | --- | --- |
| 1 | C1-Si2-C5-C6 0°; C9-C10-O11-C12 75°; C10-O11-C12-S13 -53°; C16-C17-C18-C19 -180°; C17-C18-C19-C20 115° | 0.00 |
| 2 | C1-Si2-C5-C6 116°; C9-C10-O11-C12 -25°; C10-O11-C12-S13 -127°; C16-C17-C18-C19 176°; C17-C18-C19-C20 127° | 0.82 |
| 3 | C1-Si2-C5-C6 117°; C9-C10-O11-C12 4°; C10-O11-C12-S13 -144°; C16-C17-C18-C19 67°; C17-C18-C19-C20 102° | 1.57 |
| 4 | C1-Si2-C5-C6 118°; C9-C10-O11-C12 -1°; C10-O11-C12-S13 -141°; C16-C17-C18-C19 66°; C17-C18-C19-C20 102° | 1.73 |
| 5 | C1-Si2-C5-C6 2°; C9-C10-O11-C12 76°; C10-O11-C12-S13 -54°; C16-C17-C18-C19 69°; C17-C18-C19-C20 13° | 5.40 |